Bond strengths (computed, gas phase, 298.15 K, machine-learned potential, ±2 kJ/mol):

**NCc1cc(Br)ccn1**

bond,radicals formed,bond dissociation enthalpy (kJ/mol)
C-H,NCc1cc(Br)[c]cn1 + [H],481
C-H,NCc1[c]c(Br)ccn1 + [H],479
C-H,NCc1cc(Br)c[c]n1 + [H],449
N-H,[NH]Cc1cc(Br)ccn1 + [H],417
C-C,[CH2]N + Brc1c[c]ncc1,388
C-Br,NCc1c[c]ccn1 + [Br],339
C-H,N[CH]c1cc(Br)ccn1 + [H],335
C-N,[NH2] + [CH2]c1cc(Br)ccn1,314

**NCc1cc(C(=O)O)ccn1**

bond,radicals formed,bond dissociation enthalpy (kJ/mol)
C-H,NCc1cc(C(=O)O)[c]cn1 + [H],481
C-H,NCc1[c]c(C(=O)O)ccn1 + [H],478
O-H,NCc1cc(C([O])=O)ccn1 + [H],462
C-O,NCc1cc([C]=O)ccn1 + [OH],461
C-H,NCc1cc(C(=O)O)c[c]n1 + [H],450
C-C,NCc1c[c]ccn1 + O=[C]O,437
N-H,[NH]Cc1cc(C(=O)O)ccn1 + [H],417
C-C,[CH2]N + O=C(O)c1c[c]ncc1,389
C-H,N[CH]c1cc(C(=O)O)ccn1 + [H],317
C-N,[NH2] + [CH2]c1cc(C(=O)O)ccn1,314

**NCc1cc(C(F)(F)F)ccn1**

bond,radicals formed,bond dissociation enthalpy (kJ/mol)
C-F,NCc1cc([C](F)F)ccn1 + [F],495
C-H,NCc1cc(C(F)(F)F)[c]cn1 + [H],482
C-H,NCc1[c]c(C(F)(F)F)ccn1 + [H],480
C-C,NCc1c[c]ccn1 + F[C](F)F,454
C-H,NCc1cc(C(F)(F)F)c[c]n1 + [H],451
N-H,[NH]Cc1cc(C(F)(F)F)ccn1 + [H],417
C-C,[CH2]N + FC(F)(F)c1c[c]ncc1,390
C-H,N[CH]c1cc(C(F)(F)F)ccn1 + [H],334
C-N,[NH2] + [CH2]c1cc(C(F)(F)F)ccn1,314

**NCc1cc(C2CC2)ccn1**

bond,radicals formed,bond dissociation enthalpy (kJ/mol)
C-H,NCc1cc(C2CC2)[c]cn1 + [H],473
C-H,NCc1[c]c(C2CC2)ccn1 + [H],473
C-C,NCc1c[c]ccn1 + [CH]1CC1,471
C-H,NCc1cc(C2[CH]C2)ccn1 + [H],454
C-H,NCc1cc(C2CC2)c[c]n1 + [H],447
N-H,[NH]Cc1cc(C2CC2)ccn1 + [H],415
C-H,NCc1cc([C]2CC2)ccn1 + [H],412
C-C,[CH2]N + [c]1cc(C2CC2)ccn1,385
C-H,N[CH]c1cc(C2CC2)ccn1 + [H],339
C-N,[NH2] + [CH2]c1cc(C2CC2)ccn1,314

**NCc1cc(Cl)ccn1**

bond,radicals formed,bond dissociation enthalpy (kJ/mol)
C-H,NCc1cc(Cl)[c]cn1 + [H],483
C-H,NCc1[c]c(Cl)ccn1 + [H],481
C-H,NCc1cc(Cl)c[c]n1 + [H],449
N-H,[NH]Cc1cc(Cl)ccn1 + [H],417
C-Cl,NCc1c[c]ccn1 + [Cl],402
C-C,[CH2]N + Clc1c[c]ncc1,388
C-H,N[CH]c1cc(Cl)ccn1 + [H],319
C-N,[NH2] + [CH2]c1cc(Cl)ccn1,314

**NCc1cc(F)ccn1**

bond,radicals formed,bond dissociation enthalpy (kJ/mol)
C-F,NCc1c[c]ccn1 + [F],528
C-H,NCc1cc(F)[c]cn1 + [H],486
C-H,NCc1[c]c(F)ccn1 + [H],484
C-H,NCc1cc(F)c[c]n1 + [H],450
N-H,[NH]Cc1cc(F)ccn1 + [H],416
C-C,[CH2]N + Fc1c[c]ncc1,389
C-H,N[CH]c1cc(F)ccn1 + [H],336
C-N,[NH2] + [CH2]c1cc(F)ccn1,315

**NCc1cc(N)ccn1**

bond,radicals formed,bond dissociation enthalpy (kJ/mol)
C-H,NCc1cc(N)[c]cn1 + [H],478
C-H,NCc1[c]c(N)ccn1 + [H],474
C-H,NCc1cc(N)c[c]n1 + [H],448
C-N,NCc1c[c]ccn1 + [NH2],444
N-H,[NH]Cc1cc(N)ccn1 + [H],416
N-H,[NH]c1ccnc(CN)c1 + [H],401
C-C,[CH2]N + Nc1c[c]ncc1,387
C-H,N[CH]c1cc(N)ccn1 + [H],325
C-N,[NH2] + [CH2]c1cc(N)ccn1,317

**NCc1cc(S)ccn1**

bond,radicals formed,bond dissociation enthalpy (kJ/mol)
C-H,NCc1cc(S)[c]cn1 + [H],478
C-H,NCc1[c]c(S)ccn1 + [H],473
C-H,NCc1cc(S)c[c]n1 + [H],448
N-H,[NH]Cc1cc(S)ccn1 + [H],419
C-C,[CH2]N + Sc1c[c]ncc1,387
C-S,NCc1c[c]ccn1 + [SH],367
S-H,NCc1cc([S])ccn1 + [H],352
C-H,N[CH]c1cc(S)ccn1 + [H],337
C-N,[NH2] + [CH2]c1cc(S)ccn1,315